Enthalpies of homolysis (computed, gas phase, 298.15 K, some bonds left out, ±2 kJ/mol):

C1CCC2NCCC2C1

bond	radicals formed	enthalpy of homolysis (kJ/mol)
C-H	[CH]1CCC2NCCC2C1 + hydrogen atom, [H]	416
C-H	[CH]1CCC2CCNC2C1 + hydrogen atom, [H]	415
C-H	[CH]1CCCC2CCNC12 + hydrogen atom, [H]	414
C-H	C1CCC2CCN[C]2C1 + hydrogen atom, [H]	376
N-H	C1CCC2[N]CCC2C1 + hydrogen atom, [H]	382
C-H	[CH]1CC2CCCCC2N1 + hydrogen atom, [H]	377
C-H	[CH]1CNC2CCCCC12 + hydrogen atom, [H]	408
C-H	C1CCC2NCC[C]2C1 + hydrogen atom, [H]	400
C-H	[CH]1CCCC2NCCC12 + hydrogen atom, [H]	413

C1CCC2NCCC3CCCCC32CC1

bond	radicals formed	enthalpy of homolysis (kJ/mol)
C-H	[CH]1CCC2NCCC3CCCCC32CC1 + hydrogen atom, [H]	398
C-H	[CH]1CCCC23CCCCC2CCNC3C1 + hydrogen atom, [H]	412
C-H	[CH]1CCCCC23CCCCC2CCNC13 + hydrogen atom, [H]	404
C-H	C1CC[C]2NCCC3CCCCC23CC1 + hydrogen atom, [H]	379
N-H	C1CCC2[N]CCC3CCCCC32CC1 + hydrogen atom, [H]	398
C-H	[CH]1CC2CCCCC23CCCCCC3N1 + hydrogen atom, [H]	382
C-H	[CH]1CNC2CCCCCC23CCCCC13 + hydrogen atom, [H]	419
C-H	C1CCC2NCC[C]3CCCCC32CC1 + hydrogen atom, [H]	403
C-H	[CH]1CCCC23CCCCCC2NCCC13 + hydrogen atom, [H]	411
C-H	[CH]1CCC23CCCCCC2NCCC3C1 + hydrogen atom, [H]	413
C-H	[CH]1CCC2CCNC3CCCCCC23C1 + hydrogen atom, [H]	412
C-H	[CH]1CCCCC2NCCC3CCCCC132 + hydrogen atom, [H]	403
C-H	[CH]1CCCC2NCCC3CCCCC32C1 + hydrogen atom, [H]	396

C1CCC2NCNC3CCCCCC23CC1

bond	radicals formed	enthalpy of homolysis (kJ/mol)
C-H	[CH]1CCC2NCNC3CCCCCC23CC1 + hydrogen atom, [H]	397
C-H	[CH]1CCCC23CCCCCC2NCNC3C1 + hydrogen atom, [H]	401
C-H	[CH]1CCCCC23CCCCCC2NCNC13 + hydrogen atom, [H]	394
C-H	C1CC[C]2NCNC3CCCCCC23CC1 + hydrogen atom, [H]	366
N-H	C1CCC2[N]CNC3CCCCCC23CC1 + hydrogen atom, [H]	388
C-H	[CH]1NC2CCCCCC23CCCCCC3N1 + hydrogen atom, [H]	375
C-H	[CH]1CCCC2NCNC3CCCCCC23C1 + hydrogen atom, [H]	382
C-H	[CH]1CCCCC2NCNC3CCCCCC123 + hydrogen atom, [H]	398

C1CCC2NCSC2CC1

bond	radicals formed	enthalpy of homolysis (kJ/mol)
C-H	[CH]1CCC2NCSC2CC1 + hydrogen atom, [H]	409
C-H	[CH]1CCCC2SCNC2C1 + hydrogen atom, [H]	409
C-H	[CH]1CCCCC2SCNC12 + hydrogen atom, [H]	408
C-H	C1CC[C]2NCSC2CC1 + hydrogen atom, [H]	386
N-H	C1CCC2[N]CSC2CC1 + hydrogen atom, [H]	398
C-H	[CH]1NC2CCCCCC2S1 + hydrogen atom, [H]	385
C-H	C1CC[C]2SCNC2CC1 + hydrogen atom, [H]	377
C-H	[CH]1CCCCC2NCSC12 + hydrogen atom, [H]	405
C-H	[CH]1CCCC2NCSC2C1 + hydrogen atom, [H]	405

C1CCC2NNCC2C1

bond	radicals formed	enthalpy of homolysis (kJ/mol)
C-H	[CH]1CCC2NNCC2C1 + hydrogen atom, [H]	402
C-H	[CH]1CCC2CNNC2C1 + hydrogen atom, [H]	402
C-H	[CH]1CCCC2CNNC12 + hydrogen atom, [H]	401
C-H	C1CCC2CNN[C]2C1 + hydrogen atom, [H]	380
N-H	C1CCC2[N]NCC2C1 + hydrogen atom, [H]	308
N-H	C1CCC2N[N]CC2C1 + hydrogen atom, [H]	307
C-H	[CH]1NNC2CCCCC12 + hydrogen atom, [H]	387
C-H	C1CCC2NNC[C]2C1 + hydrogen atom, [H]	391
C-H	[CH]1CCCC2NNCC12 + hydrogen atom, [H]	400

C1CCC2OCC2C1

bond	radicals formed	enthalpy of homolysis (kJ/mol)
C-H	[CH]1CCC2OCC2C1 + hydrogen atom, [H]	404
C-H	[CH]1CCC2COC2C1 + hydrogen atom, [H]	406
C-H	[CH]1CCCC2COC12 + hydrogen atom, [H]	404
C-H	C1CCC2CO[C]2C1 + hydrogen atom, [H]	395
C-H	[CH]1OC2CCCCC12 + hydrogen atom, [H]	403
C-H	C1CCC2OC[C]2C1 + hydrogen atom, [H]	418
C-H	[CH]1CCCC2OCC12 + hydrogen atom, [H]	401